**Computed bond lengths and angles (gas phase, atoms numbered as in the SMILES, hydrogens last)**

NC/C=C/c1ncns1:

bond: length (Å)
N1-C2: 1.457
C2-C3: 1.494
C3=C4: 1.337
C4-C5: 1.455
C5:N6: 1.316
N6:C7: 1.359
C7:N8: 1.316
N8:S9: 1.647
S9:C5: 1.716

angle: value (degrees)
N1-C2-C3: 112.5
C2-C3-C4: 124.4
C3-C4-C5: 122.0
C4-C5-N6: 125.9
C4-C5-S9: 123.0
N6-C5-S9: 111.0
C5-N6-C7: 108.5
N6-C7-N8: 120.4
C7-N8-S9: 106.7
N8-S9-C5: 93.3

NC/C=C\c1ncns1:

bond: length (Å)
N1-C2: 1.462
C2-C3: 1.506
C3=C4: 1.343
C4-C5: 1.454
C5:N6: 1.318
N6:C7: 1.361
C7:N8: 1.314
N8:S9: 1.645
S9:C5: 1.718

angle: value (degrees)
N1-C2-C3: 114.8
C2-C3-C4: 126.7
C3-C4-C5: 125.5
C4-C5-N6: 126.7
C4-C5-S9: 122.4
N6-C5-S9: 110.9
C5-N6-C7: 108.6
N6-C7-N8: 120.2
C7-N8-S9: 107.0
N8-S9-C5: 93.3